Heats of reaction (calculated, gas phase, 298.15 K, ±4 kJ/mol):

{"reaction": "O=C1C=CCC(c2ccc(C(F)(F)F)cc2)C1 + Br → O=C1CC(c2ccc(C(F)(F)F)cc2)CCC1Br", "heat_of_reaction_kj_per_mol": -53.2, "gibbs_energy_of_reaction_kj_per_mol": -5.2}